Electron affinities of radicals, calculated (isolated molecules, 298.15 K, ±0.5 kcal/mol)

radical,anion,electron affinity (kcal/mol)
[O]B(O)Cc1cnon1,[O-]B(O)Cc1cnon1,84.5